Calculated isomers (gas phase, 298.15 K, machine-learned potential, ±1 kJ/mol)

C11H17F4N3O2:

isomer	relative enthalpy (kJ/mol)
CC(=O)NCCO[C@]12N[C@@]1(C(F)(F)F)CN(C)C[C@H]2F	0.0
CC(=O)NCCO[C@]12N[C@@]1(C(F)(F)F)CN(C)C[C@@H]2F	21.2

C7H9FO:

isomer	relative enthalpy (kJ/mol)
C=C/C=C/[C@H](F)OC=C	0.0
C=C/C=C\[C@H](F)OC=C	7.7

C17H24ClN3O2:

isomer	relative enthalpy (kJ/mol)
C=CC[C@H](C)[C@]1(C(C)=O)CN[C@H]2c3cocc3[C@@H](NC)N[C@]21Cl	0.0
C=CC[C@H](C)[C@]1(C(C)=O)CN[C@H]2c3cocc3[C@H](NC)N[C@]21Cl	0.7
C=CC[C@H](C)[C@]1(C(C)=O)CN[C@@H]2c3cocc3[C@@H](NC)N[C@@]21Cl	9.5
C=CC[C@H](C)[C@]1(C(C)=O)CN[C@@H]2c3cocc3[C@@H](NC)N[C@]21Cl	16.1

C9H8N2O2:

isomer	relative enthalpy (kJ/mol)
N#Cc1ccc(/C(CO)=N/O)cc1	0.0
N#Cc1ccc(/C(CO)=N\O)cc1	5.5

C13H19NOSi:

isomer	relative enthalpy (kJ/mol)
Cc1ccc([C@H]2NC(=O)[C@@H]2[Si](C)(C)C)cc1	0.0
Cc1ccc([C@H]2NC(=O)[C@H]2[Si](C)(C)C)cc1	3.6

C12H10F3NO2:

isomer	relative enthalpy (kJ/mol)
C=CCC(=O)O/N=C/c1ccc(C(F)(F)F)cc1	0.0
C=CCC(=O)O/N=C\c1ccc(C(F)(F)F)cc1	10.7

C6H11NS:

isomer	relative enthalpy (kJ/mol)
CC(C)/N=C/C=C\S	0.0
CC(C)/N=C/C=C/S	5.8
CC(C)/N=C\C=C\S	21.3
CC(C)/N=C\C=C/S	26.3

C6H13N:

isomer	relative enthalpy (kJ/mol)
CCC/C(C)=N/C	0.0
CCC/C(C)=N\C	3.2